## Geometry (computed, gas phase, Å, at the energy minimum)

28
C10H12ClNO4
C -1.75 -2.76 -0.83
H 0.67 0.32 2.57
C -1.48 -1.27 -0.74
C 1.02 0.70 1.62
O 4.56 2.04 -1.14
C 0.09 0.98 0.62
H -0.17 1.69 -1.39
O 4.99 1.34 0.87
H -2.77 -2.99 -0.54
H -1.16 -1.36 1.38
N 4.22 1.61 -0.04
H -2.33 -0.95 -2.45
H -0.43 -1.09 -1.00
H 2.26 2.07 -1.77
H -1.05 -3.32 -0.22
H -1.66 1.00 1.85
C -1.38 0.71 0.84
C 1.90 1.68 -0.83
H -3.63 -0.60 0.30
C -1.75 -0.76 0.67
C 2.37 0.90 1.41
O -3.10 -0.97 1.02
Cl -1.54 -3.31 -2.52
H -1.97 1.30 0.14
O -2.34 -0.53 -1.59
C 0.54 1.47 -0.61
H 3.10 0.69 2.18
C 2.79 1.39 0.18

Structure: O=[N+]([O-])c1ccc(C[C@@H](O)[C@H](O)CCl)cc1

54
C18H30N4S2
C 2.52 -2.13 1.85
H 4.65 -1.96 1.67
S 3.98 -4.08 -0.44
C -5.63 0.75 1.07
H 2.00 0.38 -1.21
H 1.74 2.15 -2.31
H 1.66 -2.16 -1.52
H 3.21 -1.26 0.02
H -0.85 1.03 0.84
H 0.75 4.13 -3.07
S -1.47 3.99 -2.42
C -1.42 2.99 0.28
C 3.93 -2.70 2.03
C 0.50 1.62 -0.68
C 1.59 -2.56 -0.51
H -4.79 -0.61 2.53
C -3.41 -0.04 0.98
H -2.18 1.35 -1.87
C 2.17 -3.97 -0.49
H 4.12 -2.83 3.10
N -5.49 1.46 -0.03
C 1.38 -0.31 0.57
C 0.67 2.24 -2.06
N 1.12 0.29 -0.73
H 0.52 -2.62 -0.28
H 1.86 -4.51 -1.39
H -2.13 -1.01 -1.86
C -1.98 0.80 -0.94
H -6.62 0.80 1.52
C 2.25 -1.56 0.45
H 5.24 -4.33 1.51
H 1.06 2.26 0.03
C -0.94 1.58 -0.11
C 4.21 -4.03 1.35
H -2.25 4.86 -0.33
H 2.40 -1.33 2.58
H 0.42 -0.60 1.02
H -0.58 -0.60 -1.44
N -4.31 1.46 -0.66
H 1.78 -2.89 2.10
C -4.62 -0.03 1.63
N -1.55 -0.58 -1.15
H 0.12 1.66 -2.80
H -2.57 -0.63 1.31
H 0.66 4.29 -1.33
H 1.86 0.40 1.26
C -2.16 3.85 -0.75
C -3.29 0.75 -0.18
H 1.80 -4.54 0.36
H -2.10 2.90 1.12
H -3.16 3.46 -0.91
H -0.55 3.54 0.66
C 0.29 3.71 -2.18
H 3.58 -4.81 1.78

Structure: N[C@@H](c1cccnn1)[C@@H]1CCSCC[C@@H]1NC[C@H]1CCCSCC1

41
C14H22NPS3
H 2.02 -2.79 -0.07
C 1.37 -0.22 0.15
N 1.20 -1.69 2.09
H -3.63 5.68 -2.01
S -1.43 2.26 -0.11
C 0.67 -1.28 -0.69
H -1.53 3.34 -2.86
H -1.38 4.93 -3.63
H 2.52 -4.68 0.92
C -0.69 1.87 1.39
S 0.47 -4.30 2.10
H -3.61 5.37 -0.27
P -1.39 5.19 -1.23
H 1.01 -1.78 3.08
C 0.93 -5.16 -0.49
H -0.64 -2.39 1.29
H 0.04 4.16 -2.91
C -0.96 3.91 -0.02
C -1.03 4.31 -2.81
H 2.45 -0.35 0.07
H -0.76 -3.81 -0.72
H 0.15 5.11 1.39
H 0.42 2.95 2.89
H -3.55 4.01 -1.41
C 0.42 -2.66 1.32
H 1.04 -1.22 -1.72
H 0.46 -3.65 -1.97
C -3.22 5.03 -1.23
H -0.41 -1.09 -0.72
H 1.13 0.79 -0.20
H 1.67 0.32 2.22
C 0.32 -3.81 -0.90
H 0.16 -5.94 -0.54
C -0.09 2.98 1.94
H 1.72 -5.44 -1.19
H 1.65 -6.16 1.30
S -0.72 0.24 2.01
C -0.24 4.13 1.13
C 1.02 -0.33 1.63
C 0.94 -2.66 -0.11
C 1.53 -5.15 0.91

Structure: CP(C)c1ccc(S[C@@H]2CC[C@@H]3CCCS[C@H]3N2)s1

41
C14H22NPS3
H 2.07 0.84 -4.38
H -1.82 -3.92 4.52
H 0.30 2.94 -3.81
C -0.28 2.14 -0.49
P -0.66 -1.81 4.64
H -1.08 2.99 3.18
C -1.99 -2.94 4.08
H 1.49 -2.99 -2.51
C -1.51 1.34 1.86
H 0.22 0.24 0.07
S -0.26 -1.58 -1.88
C 1.71 0.32 -3.49
H -2.03 -3.04 3.00
C -0.52 2.87 -1.82
C -0.86 0.96 4.05
H -0.34 0.69 -4.00
H 1.47 2.60 -2.56
C -0.31 0.22 -1.92
H -1.40 0.40 -1.94
C -1.14 1.92 3.05
H 2.39 0.59 -2.67
H -2.95 -2.57 4.44
H 1.01 -3.49 4.10
H -1.55 2.70 -2.16
C 0.74 -2.52 3.67
H 1.08 -1.50 -4.47
S -1.94 2.12 0.36
H -0.56 1.20 5.06
S -1.52 -0.38 1.99
H 0.38 2.69 0.16
N 0.29 0.84 -0.74
C 0.45 2.39 -2.89
H 1.60 -1.86 3.74
C 0.33 0.87 -3.15
H -0.42 3.95 -1.66
C -1.01 -0.34 3.63
C 1.78 -1.19 -3.69
H 2.78 -1.47 -4.01
C 1.44 -1.91 -2.40
H 2.13 -1.62 -1.61
H 0.48 -2.66 2.62

Structure: CP(C)c1ccc(S[C@@H]2CC[C@H]3CCCS[C@H]3N2)s1

34
C13H18N2O
O 2.59 -0.72 0.15
C 0.69 -3.86 -2.74
C 3.85 -0.10 0.29
C 1.05 -1.93 -1.19
C -2.06 0.70 0.57
C 0.85 -2.55 -2.54
H 0.67 -4.55 -1.91
H -3.19 -0.95 -0.27
H 4.00 0.65 -0.49
C -2.20 -0.52 -0.23
C -2.82 2.06 2.44
H 0.57 -4.26 -3.73
H -3.67 0.18 1.89
H 3.87 0.38 1.27
C -1.01 2.83 1.08
H 2.61 -0.63 -1.91
H -0.26 3.59 0.84
H -1.50 -2.07 -1.45
H 3.19 -2.16 -1.20
C -2.91 0.92 1.66
H -1.31 4.95 2.53
H 0.95 -2.71 -0.42
C -1.86 3.03 2.17
C -1.24 -1.18 -0.89
C 2.45 -1.36 -1.10
H 0.85 -1.86 -3.37
N -1.72 4.15 2.99
H -0.46 1.59 -0.57
N 0.11 -0.84 -0.97
H -3.49 2.19 3.28
H 0.42 -0.24 -0.22
H 4.66 -0.84 0.23
C -1.11 1.69 0.30
H -2.56 4.41 3.47

Structure: C=C[C@@H](COC)N/C=C\c1ccc(N)cc1

30
C10H18SSi
H -0.59 -0.56 -1.01
H -1.49 -3.44 0.78
H -3.16 -3.03 1.20
C 1.84 2.62 -1.21
C 1.31 -2.35 -0.76
H 2.10 -3.06 -0.58
H 4.12 4.16 -3.28
C -0.25 -0.56 0.03
H -0.89 0.03 3.19
C -3.11 0.23 0.79
H 2.02 0.51 -1.12
C 2.93 2.83 -2.15
H -2.56 -2.76 -0.44
H -2.80 1.24 1.05
C 0.87 -1.53 0.20
H 1.33 -1.56 1.18
H -2.08 -1.22 3.55
H 3.45 1.95 -2.50
H 2.81 4.94 -2.25
C -1.24 -0.96 2.91
H -3.40 0.23 -0.26
C 3.31 4.04 -2.59
C 1.50 1.40 -0.77
Si -1.75 -1.00 1.11
S 0.28 1.13 0.44
H -0.44 -1.68 3.11
H 1.31 3.49 -0.86
H -4.00 -0.02 1.38
C -2.29 -2.72 0.62
H 0.87 -2.33 -1.75

Structure: C=C/C=C/S[C@@H](C=C)[Si](C)(C)C